Tautomeric equilibria, calculated (gas phase, 298.15 K, from a machine-learned potential, ±0.4 kcal/mol)

{"tautomer_a": "OC(=NCCl)OCF", "tautomer_b": "O=C(NCCl)OCF", "delta_h_a_to_b_kcal_per_mol": -19.8, "delta_g_a_to_b_kcal_per_mol": -20.2}
{"tautomer_a": "CSC(O)C=S", "tautomer_b": "CSC(=O)CS", "delta_h_a_to_b_kcal_per_mol": -19.3, "delta_g_a_to_b_kcal_per_mol": -20.2}
{"tautomer_a": "CSC(O)=CS", "tautomer_b": "CSC(=O)CS", "delta_h_a_to_b_kcal_per_mol": -15.0, "delta_g_a_to_b_kcal_per_mol": -15.4}
{"tautomer_a": "O=C1OC(O)=CC1=S", "tautomer_b": "O=C1C=C(S)C(=O)O1", "delta_h_a_to_b_kcal_per_mol": -18.6, "delta_g_a_to_b_kcal_per_mol": -18.6}
{"tautomer_a": "O=C1CC(=S)C(=O)O1", "tautomer_b": "O=C1C=C(S)C(=O)O1", "delta_h_a_to_b_kcal_per_mol": -9.5, "delta_g_a_to_b_kcal_per_mol": -9.1}
{"tautomer_a": "O=C1NC(O)=NC1Br", "tautomer_b": "O=C1NC(=O)C(Br)N1", "delta_h_a_to_b_kcal_per_mol": -16.3, "delta_g_a_to_b_kcal_per_mol": -16.2}
{"tautomer_a": "O=c1[nH]c(O)c(Br)[nH]1", "tautomer_b": "O=C1NC(=O)C(Br)N1", "delta_h_a_to_b_kcal_per_mol": -24.6, "delta_g_a_to_b_kcal_per_mol": -23.8}
{"tautomer_a": "OC1=NC(Br)C(O)=N1", "tautomer_b": "O=C1NC(=O)C(Br)N1", "delta_h_a_to_b_kcal_per_mol": -28.1, "delta_g_a_to_b_kcal_per_mol": -28.4}
{"tautomer_a": "O=C1N=C(O)NC1Br", "tautomer_b": "O=C1NC(=O)C(Br)N1", "delta_h_a_to_b_kcal_per_mol": -18.0, "delta_g_a_to_b_kcal_per_mol": -18.2}
{"tautomer_a": "N=CCOCCCO", "tautomer_b": "NC=COCCCO", "delta_h_a_to_b_kcal_per_mol": -1.5, "delta_g_a_to_b_kcal_per_mol": -1.1}
{"tautomer_a": "O=C1CC=CO1", "tautomer_b": "2-hydroxyfuran, Oc1ccco1", "delta_h_a_to_b_kcal_per_mol": 10.4, "delta_g_a_to_b_kcal_per_mol": 10.1}